Computed reaction thermochemistry (gas phase, 298.15 K, machine-learned potential, ±3 kJ/mol):

reaction: heat of reaction (kJ/mol)
- CC(C)C(O)(O)Cc1ccccc1 ⇌ CC(C)C(O)=Cc1ccccc1 + water, O: 57
- CC(C)C(O)(O)Cc1ccccc1 + nitric acid, O[N+](=O)[O-] ⇌ CC(C)C(O)(O)Cc1ccc([N+](=O)[O-])cc1 + water, O: -129
- CC(C)CC(O)(O)CCO + chlorine, ClCl ⇌ CC(C)CC(O)(O)CC(O)Cl + hydrogen chloride, Cl: -143
- CC(C)CC(O)(O)CCO + methane, C ⇌ propane, CCC + CCC(O)(O)CCO: 9